Calculated reaction thermochemistry (isolated molecules, 298.15 K, machine-learned potential, ±0.03 eV):

reaction: ΔH (eV) | Gibbs energy of reaction (eV) | log10 K
CS(=O)(=O)C1CNCN1 + chlorine, ClCl ⇌ CS(=O)(=O)C1(Cl)CNCN1 + hydrogen chloride, Cl: -1.258 | -1.235 | 20.9
CS(=O)(=O)C1CNCN1 + chlorine, ClCl ⇌ O=S(=O)(CCl)C1CNCN1 + hydrogen chloride, Cl: -0.988 | -0.968 | 16.4
CS(=O)(=O)C1CNCO1 + chlorine, ClCl ⇌ CS(=O)(=O)C1OCNC1Cl + hydrogen chloride, Cl: -1.256 | -1.234 | 20.9
CS(=O)(=O)C1CNCO1 + chlorine, ClCl ⇌ CS(=O)(=O)C1(Cl)CNCO1 + hydrogen chloride, Cl: -1.281 | -1.248 | 21.1
CS(=O)(=O)C1CNCS1 + chlorine, ClCl ⇌ CS(=O)(=O)C1CNC(Cl)S1 + hydrogen chloride, Cl: -1.312 | -1.296 | 21.9
CS(=O)(=O)C1CNCS1 + hydrogen peroxide, OO ⇌ CS(=O)(=O)C1CNCS1=O + water, O: -2.170 | -2.120 | 35.8
CS(=O)(=O)C1CNCS1 + chlorine, ClCl ⇌ CS(=O)(=O)C1SCNC1Cl + hydrogen chloride, Cl: -1.321 | -1.301 | 22.0
CS(=O)(=O)C1COc2ccccc21 + chlorine, ClCl ⇌ CS(=O)(=O)C1COc2c(Cl)cccc21 + hydrogen chloride, Cl: -1.186 | -1.162 | 19.6
CS(=O)(=O)C1COc2ccccc21 + chlorine, ClCl ⇌ O=S(=O)(CCl)C1COc2ccccc21 + hydrogen chloride, Cl: -0.943 | -0.903 | 15.3
CS(=O)(=O)C1COc2ccccc21 + chlorine, ClCl ⇌ CS(=O)(=O)C1COc2cccc(Cl)c21 + hydrogen chloride, Cl: -1.180 | -1.146 | 19.4
CS(=O)(=O)C1COc2ccccc21 + chlorine, ClCl ⇌ CS(=O)(=O)C1(Cl)COc2ccccc21 + hydrogen chloride, Cl: -1.059 | -1.028 | 17.4